## Heats of reaction, calculated (isolated molecules, 298.15 K, ±3 kJ/mol)

reaction: type; heat of reaction (kJ/mol); Gibbs energy of reaction (kJ/mol)
- N=CC1CO1 + water, O -> N=CC(O)CO: opening of the epoxide with water; -102.5; -57.0
- N=CC1CO1 + chlorine, ClCl -> N=CC1OC1Cl + hydrogen chloride, Cl: chlorination of a saturated carbon; -124.2; -122.4
- N=CC1CO1 + methane, C -> C=N + methyloxirane, CC1CO1: exchange of groups with methane; 30.1; 23.2
- N=CC1CO1 + chlorine, ClCl -> N=CC1(Cl)CO1 + hydrogen chloride, Cl: chlorination of a saturated carbon; -122.2; -119.6
- N=CC1CO1 + hydrogen, [H][H] -> aminomethyloxirane, NCC1CO1: hydrogenation of the C=N bond; -98.3; -61.4
- CCc1c[nH]c(O)c1 + nitric acid, O[N+](=O)[O-] -> CCc1c[nH]c(O)c1[N+](=O)[O-] + water, O: nitration of the aromatic ring with nitric acid; -165.4; -153.1
- CCc1c[nH]c(O)c1 + nitric acid, O[N+](=O)[O-] -> CCc1cc(O)[nH]c1[N+](=O)[O-] + water, O: nitration of the aromatic ring with nitric acid; -142.5; -133.4
- CCc1c[nH]c(O)c1 + chlorine, ClCl -> CCc1cc(O)[nH]c1Cl + hydrogen chloride, Cl: chlorination of the aromatic ring; -115.1; -113.4
- CCc1c[nH]c(O)c1 + chlorine, ClCl -> Oc1cc(CCCl)c[nH]1 + hydrogen chloride, Cl: chlorination of a saturated carbon; -123.6; -121.9
- CCc1c[nH]c(O)c1 + chlorine, ClCl -> CCc1c[nH]c(O)c1Cl + hydrogen chloride, Cl: chlorination of the aromatic ring; -122.1; -118.9
- CCc1c[nH]c(O)c1 + chlorine, ClCl -> CC(Cl)c1c[nH]c(O)c1 + hydrogen chloride, Cl: chlorination of a saturated carbon; -131.3; -127.8
- CCc1c[nH]c(O)c1 + methane, C -> ethane, CC + Cc1c[nH]c(O)c1: exchange of groups with methane; 10.3; 7.0
- OCC=CCBr + chlorine, ClCl -> OC(Cl)C=CCBr + hydrogen chloride, Cl: chlorination of a saturated carbon; -136.9; -133.1
- OCC=CCBr -> O=CC=CCBr + hydrogen, [H][H]: loss of hydrogen from the alcohol; 62.2; 26.5
- OCC=CCBr + hydrogen bromide, Br -> OCC(Br)CCBr: addition of hydrogen bromide to the C=C bond; -78.1; -31.8
- OCC=CCBr + hydrogen bromide, Br -> OCCC(Br)CBr: addition of hydrogen bromide to the C=C bond; -75.2; -28.3
- OCC=CCBr + 1,3-butadiene, C=CC=C -> OCC1CC=CCC1CBr: Diels-Alder reaction with 1,3-butadiene; -170.9; -105.7
- OCC=CCBr + water, O -> OCCC(O)CBr: addition of water to the C=C bond; -57.3; -6.7
- OCC=CCBr + hydrogen chloride, Cl -> OCC=CCCl + hydrogen bromide, Br: exchange of bromine for chlorine; 11.1; 10.7
- OCC=CCBr + chlorine, ClCl -> OCC=CC(Cl)Br + hydrogen chloride, Cl: chlorination of a saturated carbon; -107.1; -104.9
- CCCNC(=O)CCO -> CCCNC(=O)CC=O + hydrogen, [H][H]: loss of hydrogen from the alcohol; 81.5; 43.5
- CCCNC(=O)CCO + water, O -> CCCN + O=C(O)CCO: hydrolysis of the C(=O)-N bond; 30.4; 25.0
- CCCNC(=O)CCO + methane, C -> CCCNC(C)=O + ethanol, CCO: exchange of groups with methane; 23.0; 9.0
- CCCNC(=O)CCO + chlorine, ClCl -> CCC(Cl)NC(=O)CCO + hydrogen chloride, Cl: chlorination of a saturated carbon; -132.1; -128.6
- CCCNC(=O)CCO + methane, C -> CCCNC=O + 1-propanol, CCCO: exchange of groups with methane; 48.9; 37.1
- CCCNC(=O)CCO -> C=CC(=O)NCCC + water, O: loss of water; 46.0; -2.3
- CCCNC(=O)CCO + chlorine, ClCl -> CCCNC(=O)C(Cl)CO + hydrogen chloride, Cl: chlorination of a saturated carbon; -123.0; -117.9
- CC=NCC(C)(C)C + methane, C -> ethane, CC + CC=NCC(C)C: exchange of groups with methane; 22.1; 16.6
- CC=NCC(C)(C)C + methane, C -> C=NCC(C)(C)C + ethane, CC: exchange of groups with methane; 36.0; 34.0
- CC=NCC(C)(C)C + chlorine, ClCl -> CC(C)(C)CN=CCCl + hydrogen chloride, Cl: chlorination of a saturated carbon; -110.7; -107.6
- CC=NCC(C)(C)C + chlorine, ClCl -> CC=NC(Cl)C(C)(C)C + hydrogen chloride, Cl: chlorination of a saturated carbon; -135.8; -131.9
- CC=NCC(C)(C)C + hydrogen, [H][H] -> CCNCC(C)(C)C: hydrogenation of the C=N bond; -77.4; -40.8
- NCCC(=O)CC1CC1 + chlorine, ClCl -> NCCC(=O)CC1(Cl)CC1 + hydrogen chloride, Cl: chlorination of a saturated carbon; -123.8; -119.3
- NCCC(=O)CC1CC1 + methanol, CO -> COC(O)(CCN)CC1CC1: addition of methanol to the carbonyl group; -42.3; 16.2
- NCCC(=O)CC1CC1 + hydroxylamine, NO -> NCCC(CC1CC1)=NO + water, O: oxime formation; -39.4; -33.3
- NCCC(=O)CC1CC1 + hydrogen, [H][H] -> NCCC(O)CC1CC1: hydrogenation of the C=O bond; -64.2; -25.1
- NCCC(=O)CC1CC1 + hydrogen, [H][H] -> CC(C)CC(=O)CCN: opening of the three-membered ring with hydrogen; -161.1; -127.1
- NCCC(=O)CC1CC1 + hydrogen cyanide, C#N -> N#CC(O)(CCN)CC1CC1: addition of hydrogen cyanide to the carbonyl group; -60.3; -9.1
- NCCC(=O)CC1CC1 + methane, C -> (2-oxopropyl)cyclopropane, CC(=O)CC1CC1 + ethylamine, CCN: exchange of groups with methane; 17.1; 5.0
- NCCC(=O)CC1CC1 + chlorine, ClCl -> NC(Cl)CC(=O)CC1CC1 + hydrogen chloride, Cl: chlorination of a saturated carbon; -148.3; -143.7
- CSC1CCCCO1 + chlorine, ClCl -> CSC1(Cl)CCCCO1 + hydrogen chloride, Cl: chlorination of a saturated carbon; -135.5; -131.2
- CSC1CCCCO1 + hydrogen peroxide, OO -> CS(=O)C1CCCCO1 + water, O: oxidation of the sulfur atom with hydrogen peroxide; -210.9; -204.8
- CSC1CCCCO1 + chlorine, ClCl -> ClCSC1CCCCO1 + hydrogen chloride, Cl: chlorination of a saturated carbon; -114.6; -111.4